Vibrations (computed, gas phase, harmonic)

O=[N+]([O-])c1ccc([N+](=O)[O-])c(/C=C\[C@H]2CCCN2)c1, C12H13N3O4:

Harmonic vibrations (cm^-1): 23, 38, 44, 49, 59, 77, 82, 125, 152, 183, 217, 243, 261, 295, 336, 386, 426, 446, 484, 517, 531, 570, 580, 606, 668, 681, 704, 736, 744, 772, 790, 798, 826, 844, 858, 867, 884, 918, 945, 983, 987, 1005, 1009, 1016, 1027, 1083, 1087, 1119, 1124, 1149, 1161, 1202, 1217, 1224, 1264, 1277, 1297, 1311, 1320, 1332, 1342, 1364, 1370, 1383, 1398, 1436, 1451, 1463, 1495, 1507, 1513, 1524, 1585, 1600, 1622, 1668, 1688, 3015, 3044, 3056, 3072, 3101, 3113, 3128, 3144, 3165, 3220, 3223, 3243, 3487
Zero-point energy: 654 kJ/mol
Entropy at 298.15 K (vibrations below 60 cm^-1 counted as 60): 557.7 J/(mol K)
Rotational constants (GHz): 0.427, 0.300, 0.191

O=[N+]([O-])c1ccc2c(c1)C[C@H](OC(F)(F)F)CC2, C11H10F3NO3:

Harmonic vibrations (cm^-1): 24, 34, 43, 73, 91, 154, 175, 182, 197, 296, 312, 327, 352, 380, 438, 451, 463, 505, 522, 539, 541, 596, 631, 637, 674, 695, 738, 745, 762, 813, 845, 862, 901, 906, 922, 945, 970, 989, 1004, 1030, 1088, 1108, 1113, 1150, 1177, 1194, 1209, 1212, 1240, 1263, 1276, 1285, 1326, 1342, 1361, 1366, 1384, 1388, 1406, 1427, 1462, 1473, 1484, 1495, 1530, 1586, 1639, 1664, 3036, 3048, 3050, 3092, 3098, 3105, 3110, 3182, 3213, 3237
Zero-point energy: 542 kJ/mol
Entropy at 298.15 K (vibrations below 60 cm^-1 counted as 60): 512.9 J/(mol K)
Rotational constants (GHz): 0.870, 0.204, 0.184

O=[N+]([O-])c1ccc2c[nH]cc2c1, C8H6N2O2:

Harmonic vibrations (cm^-1): 51, 106, 211, 228, 303, 352, 395, 431, 537, 569, 582, 600, 653, 668, 683, 737, 761, 772, 783, 825, 845, 912, 924, 956, 980, 1082, 1092, 1139, 1162, 1239, 1254, 1300, 1362, 1380, 1408, 1459, 1498, 1506, 1559, 1578, 1611, 1677, 3197, 3228, 3240, 3277, 3279, 3672
Zero-point energy: 347 kJ/mol
Entropy at 298.15 K (vibrations below 60 cm^-1 counted as 60): 389.0 J/(mol K)
Rotational constants (GHz): 2.691, 0.603, 0.492

O=[N+]([O-])c1ccc2cccc(CCc3nnon3)c2c1, C13H10N4O3:

Harmonic vibrations (cm^-1): 22, 34, 44, 45, 78, 102, 124, 185, 195, 224, 296, 321, 334, 351, 417, 445, 458, 492, 514, 523, 546, 583, 636, 653, 660, 671, 709, 713, 741, 750, 774, 801, 810, 856, 862, 912, 922, 931, 939, 958, 962, 988, 999, 1015, 1048, 1063, 1084, 1094, 1128, 1155, 1172, 1194, 1231, 1240, 1263, 1284, 1321, 1356, 1374, 1382, 1384, 1404, 1416, 1464, 1477, 1483, 1493, 1506, 1549, 1594, 1604, 1632, 1650, 1674, 3061, 3066, 3108, 3126, 3177, 3186, 3189, 3206, 3234, 3239
Zero-point energy: 580 kJ/mol
Entropy at 298.15 K (vibrations below 60 cm^-1 counted as 60): 532.0 J/(mol K)
Rotational constants (GHz): 0.596, 0.217, 0.182

O=[N+]([O-])c1ccc2ccccc2c1C#C[C@H]1CCc2scnc2N1, C18H13N3O2S:

Harmonic vibrations (cm^-1): 11, 35, 41, 45, 65, 68, 104, 135, 166, 193, 200, 234, 278, 293, 301, 327, 341, 361, 374, 416, 438, 451, 477, 499, 508, 527, 540, 564, 574, 589, 627, 635, 662, 671, 693, 708, 735, 743, 755, 775, 800, 805, 811, 832, 840, 860, 880, 889, 910, 927, 956, 976, 988, 1004, 1009, 1045, 1054, 1085, 1113, 1128, 1162, 1168, 1172, 1191, 1213, 1227, 1232, 1246, 1283, 1295, 1303, 1336, 1342, 1359, 1377, 1387, 1394, 1409, 1429, 1451, 1462, 1482, 1492, 1493, 1503, 1546, 1584, 1617, 1630, 1636, 1665, 2286, 3032, 3061, 3082, 3087, 3121, 3180, 3188, 3191, 3198, 3207, 3232, 3232, 3572
Zero-point energy: 729 kJ/mol
Entropy at 298.15 K (vibrations below 60 cm^-1 counted as 60): 595.0 J/(mol K)
Rotational constants (GHz): 0.338, 0.174, 0.125

O=[N+]([O-])c1ccc2ccnnc2n1, C7H4N4O2:

Harmonic vibrations (cm^-1): 14, 90, 171, 193, 243, 345, 388, 396, 484, 514, 525, 548, 627, 642, 659, 757, 798, 823, 826, 835, 881, 923, 967, 993, 1005, 1046, 1108, 1140, 1180, 1202, 1290, 1294, 1367, 1387, 1442, 1454, 1518, 1586, 1623, 1631, 1660, 3193, 3196, 3219, 3253
Zero-point energy: 296 kJ/mol
Entropy at 298.15 K (vibrations below 60 cm^-1 counted as 60): 399.8 J/(mol K)
Rotational constants (GHz): 2.277, 0.532, 0.431